Bond lengths and angles, computed (gas phase, atoms numbered as in the SMILES, hydrogens last):

**COc1ccc(CC(=O)O/N=C/Br)cc1**

| bond | length (Å) |
| --- | --- |
| C1-O2 | 1.414 |
| O2-C3 | 1.359 |
| C3:C4 | 1.396 |
| C4:C5 | 1.384 |
| C5:C6 | 1.396 |
| C6-C7 | 1.513 |
| C7-C8 | 1.507 |
| C8=O9 | 1.195 |
| C8-O10 | 1.380 |
| O10-N11 | 1.410 |
| N11=C12 | 1.267 |
| C12-Br13 | 1.864 |
| C6:C14 | 1.389 |
| C14:C15 | 1.394 |
| C15:C3 | 1.392 |
| C1-H16 | 1.091 |
| C1-H17 | 1.091 |
| C1-H18 | 1.085 |
| C4-H19 | 1.080 |
| C5-H20 | 1.082 |
| C7-H21 | 1.086 |
| C7-H22 | 1.088 |
| C12-H23 | 1.082 |
| C14-H24 | 1.083 |
| C15-H25 | 1.079 |

| angle | value (degrees) |
| --- | --- |
| C1-O2-C3 | 117.0 |
| O2-C3-C4 | 115.8 |
| O2-C3-C15 | 124.5 |
| C4-C3-C15 | 119.8 |
| C3-C4-C5 | 120.1 |
| C4-C5-C6 | 120.9 |
| C5-C6-C7 | 121.3 |
| C5-C6-C14 | 118.5 |
| C7-C6-C14 | 120.2 |
| C6-C7-C8 | 110.7 |
| C7-C8-O9 | 125.3 |
| C7-C8-O10 | 118.3 |
| O9-C8-O10 | 116.4 |
| C8-O10-N11 | 113.5 |

**COc1ccc(CC(=O)O/N=C\Br)cc1**

| bond | length (Å) |
| --- | --- |
| C1-O2 | 1.414 |
| O2-C3 | 1.359 |
| C3:C4 | 1.391 |
| C4:C5 | 1.395 |
| C5:C6 | 1.388 |
| C6-C7 | 1.510 |
| C7-C8 | 1.508 |
| C8=O9 | 1.190 |
| C8-O10 | 1.382 |
| O10-N11 | 1.392 |
| N11=C12 | 1.266 |
| C12-Br13 | 1.879 |
| C6:C14 | 1.398 |
| C14:C15 | 1.383 |
| C15:C3 | 1.397 |
| C1-H16 | 1.091 |
| C1-H17 | 1.091 |
| C1-H18 | 1.084 |
| C4-H19 | 1.079 |
| C5-H20 | 1.082 |
| C7-H21 | 1.089 |
| C7-H22 | 1.087 |
| C12-H23 | 1.078 |
| C14-H24 | 1.082 |
| C15-H25 | 1.080 |

| angle | value (degrees) |
| --- | --- |
| C1-O2-C3 | 116.9 |
| O2-C3-C4 | 124.5 |
| O2-C3-C15 | 115.7 |
| C4-C3-C15 | 119.8 |
| C3-C4-C5 | 119.4 |
| C4-C5-C6 | 121.4 |
| C5-C6-C7 | 120.6 |
| C5-C6-C14 | 118.5 |
| C7-C6-C14 | 120.9 |
| C6-C7-C8 | 110.3 |
| C7-C8-O9 | 127.3 |
| C7-C8-O10 | 107.9 |
| O9-C8-O10 | 124.7 |
| C8-O10-N11 | 112.5 |

**C[C@@H](Cl)C(=O)c1cnc([P@](C)CC(=O)O)c(O[C@H](C)O)c1**

| bond | length (Å) |
| --- | --- |
| C1-C2 | 1.508 |
| C2-Cl3 | 1.801 |
| C2-C4 | 1.529 |
| C4=O5 | 1.211 |
| C4-C6 | 1.489 |
| C6:C7 | 1.392 |
| C7:N8 | 1.334 |
| N8:C9 | 1.337 |
| C9-P10 | 1.835 |
| P10-C11 | 1.826 |
| P10-C12 | 1.868 |
| C12-C13 | 1.490 |
| C13=O14 | 1.201 |
| C13-O15 | 1.367 |
| C9:C16 | 1.407 |
| C16-O17 | 1.355 |
| O17-C18 | 1.442 |
| C18-C19 | 1.503 |
| C18-O20 | 1.385 |
| C16:C21 | 1.385 |
| C21:C6 | 1.396 |
| C1-H22 | 1.089 |
| C1-H23 | 1.086 |
| C1-H24 | 1.087 |
| C2-H25 | 1.088 |
| C7-H26 | 1.081 |
| C11-H27 | 1.090 |
| C11-H28 | 1.087 |
| C11-H29 | 1.087 |
| C12-H30 | 1.086 |
| C12-H31 | 1.089 |
| O15-H32 | 0.966 |
| C18-H33 | 1.093 |
| C19-H34 | 1.088 |
| C19-H35 | 1.088 |
| C19-H36 | 1.087 |
| O20-H37 | 0.964 |
| C21-H38 | 1.080 |

| angle | value (degrees) |
| --- | --- |
| C1-C2-Cl3 | 110.1 |
| C1-C2-C4 | 112.6 |
| Cl3-C2-C4 | 107.1 |
| C2-C4-O5 | 119.7 |
| C2-C4-C6 | 118.9 |
| O5-C4-C6 | 121.5 |
| C4-C6-C7 | 118.5 |
| C4-C6-C21 | 123.1 |
| C7-C6-C21 | 118.3 |
| C6-C7-N8 | 123.3 |
| C7-N8-C9 | 118.7 |
| N8-C9-P10 | 117.7 |
| N8-C9-C16 | 121.8 |
| P10-C9-C16 | 120.2 |

**O/N=C\c1ccnc(S)n1**

| bond | length (Å) |
| --- | --- |
| O1-N2 | 1.358 |
| N2=C3 | 1.290 |
| C3-C4 | 1.461 |
| C4:C5 | 1.395 |
| C5:C6 | 1.383 |
| C6:N7 | 1.336 |
| N7:C8 | 1.331 |
| C8-S9 | 1.750 |
| C8:N10 | 1.335 |
| N10:C4 | 1.343 |
| O1-H11 | 0.983 |
| C3-H12 | 1.082 |
| C5-H13 | 1.079 |
| C6-H14 | 1.082 |
| S9-H15 | 1.337 |

| angle | value (degrees) |
| --- | --- |
| O1-N2-C3 | 118.5 |
| N2-C3-C4 | 129.4 |
| C3-C4-C5 | 120.3 |
| C3-C4-N10 | 118.9 |
| C5-C4-N10 | 120.7 |
| C4-C5-C6 | 117.0 |
| C5-C6-N7 | 123.0 |
| C6-N7-C8 | 115.6 |
| N7-C8-S9 | 118.8 |
| N7-C8-N10 | 126.6 |
| S9-C8-N10 | 114.6 |
| C8-N10-C4 | 117.1 |

**C[C@H]1CCNC[C@H]1C[C@H](/C=C/N1CCCCCC1)c1cocn1**

| bond | length (Å) |
| --- | --- |
| C1-C2 | 1.522 |
| C2-C3 | 1.528 |
| C3-C4 | 1.521 |
| C4-N5 | 1.457 |
| N5-C6 | 1.458 |
| C6-C7 | 1.530 |
| C7-C8 | 1.533 |
| C8-C9 | 1.529 |
| C9-C10 | 1.512 |
| C10=C11 | 1.342 |
| C11-N12 | 1.378 |
| N12-C13 | 1.450 |
| C13-C14 | 1.525 |
| C14-C15 | 1.527 |
| C15-C16 | 1.532 |
| C16-C17 | 1.527 |
| C17-C18 | 1.542 |
| C9-C19 | 1.499 |
| C19:C20 | 1.351 |
| C20:O21 | 1.372 |
| O21:C22 | 1.347 |
| C22:N23 | 1.288 |
| C7-C2 | 1.539 |
| C18-N12 | 1.446 |
| N23:C19 | 1.398 |
| C1-H24 | 1.092 |
| C1-H25 | 1.090 |
| C1-H26 | 1.090 |
| C2-H27 | 1.097 |
| C3-H28 | 1.092 |
| C3-H29 | 1.093 |
| C4-H30 | 1.090 |
| C4-H31 | 1.102 |
| N5-H32 | 1.010 |
| C6-H33 | 1.102 |
| C6-H34 | 1.090 |
| C7-H35 | 1.094 |
| C8-H36 | 1.091 |
| C8-H37 | 1.092 |
| C9-H38 | 1.095 |
| C10-H39 | 1.082 |
| C11-H40 | 1.084 |
| C13-H41 | 1.092 |
| C13-H42 | 1.093 |
| C14-H43 | 1.095 |
| C14-H44 | 1.093 |
| C15-H45 | 1.095 |
| C15-H46 | 1.091 |
| C16-H47 | 1.093 |
| C16-H48 | 1.091 |
| C17-H49 | 1.093 |
| C17-H50 | 1.090 |
| C18-H51 | 1.092 |
| C18-H52 | 1.090 |
| C20-H53 | 1.072 |
| C22-H54 | 1.075 |

| angle | value (degrees) |
| --- | --- |
| C1-C2-C3 | 111.8 |
| C1-C2-C7 | 113.9 |
| C3-C2-C7 | 110.6 |
| C2-C3-C4 | 110.7 |
| C3-C4-N5 | 109.3 |
| C4-N5-C6 | 111.4 |
| N5-C6-C7 | 109.9 |
| C6-C7-C8 | 110.9 |
| C6-C7-C2 | 107.7 |
| C8-C7-C2 | 114.0 |
| C7-C8-C9 | 113.5 |
| C8-C9-C10 | 115.3 |
| C8-C9-C19 | 110.9 |
| C10-C9-C19 | 109.4 |

**CS[C@H]1CCC[C@@H]1C(C)C**

| bond | length (Å) |
| --- | --- |
| C1-S2 | 1.800 |
| S2-C3 | 1.810 |
| C3-C4 | 1.538 |
| C4-C5 | 1.524 |
| C5-C6 | 1.524 |
| C6-C7 | 1.537 |
| C7-C8 | 1.528 |
| C8-C9 | 1.524 |
| C8-C10 | 1.525 |
| C7-C3 | 1.555 |
| C1-H11 | 1.088 |
| C1-H12 | 1.087 |
| C1-H13 | 1.089 |
| C3-H14 | 1.092 |
| C4-H15 | 1.093 |
| C4-H16 | 1.089 |
| C5-H17 | 1.089 |
| C5-H18 | 1.092 |
| C6-H19 | 1.095 |
| C6-H20 | 1.089 |
| C7-H21 | 1.097 |
| C8-H22 | 1.097 |
| C9-H23 | 1.090 |
| C9-H24 | 1.091 |
| C9-H25 | 1.089 |
| C10-H26 | 1.090 |
| C10-H27 | 1.092 |
| C10-H28 | 1.089 |

| angle | value (degrees) |
| --- | --- |
| C1-S2-C3 | 100.0 |
| S2-C3-C4 | 113.2 |
| S2-C3-C7 | 108.2 |
| C4-C3-C7 | 106.0 |
| C3-C4-C5 | 104.0 |
| C4-C5-C6 | 102.1 |
| C5-C6-C7 | 104.2 |
| C6-C7-C8 | 114.4 |
| C6-C7-C3 | 104.7 |
| C8-C7-C3 | 113.4 |
| C7-C8-C9 | 111.6 |
| C7-C8-C10 | 111.0 |
| C9-C8-C10 | 109.9 |